## Electron affinities of radicals (calculated, isolated molecules, 298.15 K, ±2 kJ/mol)

radical: anion | electron affinity (kJ/mol)
- CC(C)([NH])CO: CC(C)([NH-])CO | 140.7
- C#CC([NH])CF: C#CC([NH-])CF | 141.0
- N[C](Cc1ccccc1)C(=O)NCO: N[C-](Cc1ccccc1)C(=O)NCO | 146.8
- CCCC#C[CH]C=O: CCCC#C[CH-]C=O | 194.0
- [O]CCc1ccc(C2CCC2)cc1: [O-]CCc1ccc(C2CCC2)cc1 | 199.0
- CC(C)(N)C[O]: CC(C)(N)C[O-] | 204.6
- CS(=O)(=O)[CH]OC(=O)OCCC#N: CS(=O)(=O)[CH-]OC(=O)OCCC#N | 251.8
- NC(Cc1ccccc1)C(=O)NC[O]: NC(Cc1ccccc1)C(=O)NC[O-] | 269.0
- [CH2]S(=O)(=O)COC(=O)OCCC#N: [CH2-]S(=O)(=O)COC(=O)OCCC#N | 278.3
- [C]#CC(N)CF: [C-]#CC(N)CF | 316.6
- NC(Cc1ccccc1)C(=O)[N]CO: NC(Cc1ccccc1)C(=O)[N-]CO | 329.9